# Calculated geometry (isolated molecules, Å, at the energy minimum)

## C#CCCOC(=O)/C=C/CC, C9H12O2

Rotational constants (GHz): 4.316, 0.357, 0.344

23
C#CCCOC(=O)/C=C/CC
C 0.4933 -0.0198 0.2984
H -0.4327 -2.2313 1.8698
C 0.8998 -2.3351 0.1928
H -1.1100 -3.0350 0.4528
C -0.9377 3.4500 -2.0210
C 0.0153 1.1418 -0.4763
C -0.0241 2.3519 0.0857
H 1.1592 -3.0159 -0.6124
C -0.2095 -2.9207 1.0568
H -1.2871 4.0351 0.0233
H -1.7799 2.7628 -2.0941
O 0.4539 -1.1385 -0.4559
H 0.3335 4.3350 -0.5226
H 1.7787 -2.1202 0.7954
H -0.1343 3.0657 -2.6482
C 0.1914 -4.2167 1.5963
O 0.8729 -0.0029 1.4439
H 0.8729 -6.2268 2.3905
C -0.4816 3.6084 -0.5805
H -0.2904 0.9576 -1.4953
H 0.3066 2.4309 1.1158
C 0.5612 -5.2848 2.0137
H -1.2514 4.4087 -2.4289

## C#CCCOC(=O)/C=C/CC=C, C10H12O2

Rotational constants (GHz): 3.026, 0.295, 0.282

24
C#CCCOC(=O)/C=C/CC=C
H -2.9209 0.2421 -1.8627
H 3.0789 -0.0552 2.5207
H 2.2720 1.2721 0.4661
C 0.4233 0.4207 0.8582
O -1.2936 0.1632 -0.6838
C 1.6475 0.8077 1.2212
C -1.8452 0.2998 -1.9987
H 0.6452 -1.2861 5.0158
H -3.0933 -0.6112 -6.1909
C -1.3556 -0.8245 -2.9021
H 2.1713 -1.6859 4.0539
C -2.0204 -0.7641 -4.2006
C 2.2380 0.6403 2.5886
H -1.5742 1.2678 -2.4129
C -2.5962 -0.6778 -5.2556
C 1.3661 -0.9947 4.2662
C -0.0355 0.6255 -0.5298
H -0.2614 -0.0597 1.5419
H -1.5631 -1.7824 -2.4247
H 0.4502 0.8392 3.8625
H 2.6686 1.6002 2.8889
H -0.2776 -0.7370 -3.0314
C 1.2725 0.1711 3.6304
O 0.6033 1.1291 -1.4213

## C#CCCOC(=O)/C=C\CC=C, C10H12O2

Rotational constants (GHz): 2.476, 0.338, 0.314

24
C#CCCOC(=O)/C=C\CC=C
C -1.9951 0.0128 -3.9545
C 1.7548 -0.2319 0.3898
H -3.5472 0.7246 -5.4448
C 1.6995 -0.7044 1.6411
O -0.5480 0.3397 0.0257
H 0.3440 1.2535 -3.3990
H 2.7053 -0.1400 -0.1150
H -0.7680 1.5222 -2.0358
H -0.0505 1.2116 2.7807
H 0.1311 1.2531 5.2129
H -1.4593 -0.8484 -2.1180
C -0.9815 -0.4027 -2.9895
C -0.1463 0.7917 -2.5474
H 0.6398 -1.7609 3.1459
O 0.9169 0.3729 -1.6835
H -0.3879 -1.0957 1.8616
C 0.3236 0.3479 4.6559
H 2.6445 -0.9487 2.1129
C 0.4782 -0.9043 2.4911
C 0.2219 0.3172 3.3285
C 0.5743 0.1786 -0.3927
C -2.8163 0.3985 -4.7475
H -0.3277 -1.1514 -3.4372
H 0.5938 -0.5362 5.2188

## C#CCCOC(=O)/C=C/CF, C8H9FO2

Rotational constants (GHz): 4.469, 0.346, 0.334

20
C#CCCOC(=O)/C=C/CF
H 1.4332 2.7855 3.6311
C 0.2842 0.4323 1.7905
O -0.9429 1.0301 -0.1729
C -0.2099 -1.3798 -3.6471
C -0.3257 0.2112 0.4629
H -1.6392 -0.9421 -1.3363
H 0.8175 -0.3856 2.2496
C 0.1627 1.6190 2.3822
H 0.2996 0.1880 -2.3483
C 0.2668 -0.9007 -2.3530
C 0.7325 1.9530 3.7129
C -0.6502 -1.3823 -1.2370
H -0.0595 2.2374 4.4076
F 1.4089 0.8793 4.2558
H -0.3874 2.4056 1.8781
C -0.6371 -1.8021 -4.6915
H 1.2758 -1.2707 -2.1702
O -0.1000 -1.0476 0.0438
H -1.0060 -2.1648 -5.6182
H -0.7235 -2.4655 -1.2399

## C#CCCOC(=O)/C=C\CF, C8H9FO2

Rotational constants (GHz): 5.208, 0.332, 0.314

20
C#CCCOC(=O)/C=C\CF
H 1.8882 0.1657 -0.3211
H -1.9893 -2.6926 1.5510
O -0.0191 -1.3115 0.6434
H -2.4132 0.0983 -1.1372
H 1.5266 2.3135 -1.5499
H -3.6920 -1.9018 -0.6758
C 1.5903 2.3080 -0.4619
C -2.2286 -2.9751 0.5278
C 2.9404 2.6724 -0.0418
H 1.2368 0.8978 1.1460
O -0.1161 0.6762 -0.4051
C 4.0562 2.9452 0.3206
C -1.9907 -0.6965 -0.5419
C 1.2168 0.9332 0.0586
C -0.6237 -0.5098 -0.0305
H 5.0384 3.1989 0.6331
F -3.2558 -3.9093 0.5631
C -2.6890 -1.8055 -0.2800
H -1.3519 -3.4494 0.0917
H 0.8760 3.0424 -0.0902

## C#CCCOC(=O)/C=C\F, C7H7FO2

Rotational constants (GHz): 4.586, 0.510, 0.478

17
C#CCCOC(=O)/C=C\F
C 0.6148 0.1740 -3.0237
C -0.6027 0.5796 -0.9354
F -0.0818 -2.0609 3.5241
H -1.0203 1.4976 -1.3372
H 1.1327 -0.6596 -1.1681
C 0.7462 0.2747 -1.5732
H 1.4487 1.0695 -1.3210
C -0.2226 0.1076 2.6521
C -0.0914 -0.7454 3.6648
C -0.3722 -0.2855 1.2399
C 0.4639 0.1087 -4.2172
H 0.0190 -0.4354 4.6938
H -1.2948 -0.2438 -1.0929
O -0.4522 0.8210 0.4698
H -0.2149 1.1602 2.8852
O -0.4185 -1.4084 0.8093
H 0.3462 0.0460 -5.2702